Computed enthalpies of isomers (gas phase, 298.15 K)

**C10H18N2S2 (±1 kJ/mol)**

isomer: relative enthalpy (kJ/mol)
C1CCC(N[C@]23NCS[C@@H]2CCS3)C1: 45.0
C1CCC(N[C@]23NCS[C@H]2CCS3)C1: 0.0

**C10H16O (±2 kJ/mol)**

CC(C)(C)/C=C/C=C/[C@H]1CO1: 128.7
CC/C=C/C=C/C=C/CCO: 75.5
CCCC(=O)/C=C/C1CCC1: 58.7
CC(=O)/C=C/C=C/C(C)(C)C: 0.0

**C2H6BNO3 (±0.7 kJ/mol)**

O/N=C/CB(O)O: 0.5
O/N=C\CB(O)O: 0.0